Enthalpies of isomers, calculated (gas phase, 298.15 K)

**C9H12O3 (±0.01 eV)**

isomer: enthalpy above the lowest of these (eV)
CC#CCOC(=O)/C=C/COC: 0.000
CC#CCOC(=O)/C=C\COC: 0.042

**C9H20N4O2 (±0.03 eV)**

CC(=O)N[C@@H]1CNCC[C@]1(C)[C@H](N)NO: 0.000
CC(=O)NC[C@@]1(N)CC[C@H]1N(N)CCO: 0.360
CC(=O)NC[C@@](C)(CNN)N1CCOC1: 0.625
CCO[C@@H]1NCC[C@H]1N(C)CN/C=N\O: 1.562

**C8H15NO (±0.009 eV)**

C1CC[C@@H]2OCC[C@@H]2NC1: 0.000
C1CC[C@@H]2OCC[C@H]2NC1: 0.106

**C19H23N3S (±0.014 eV)**

C=Cc1cccc([C@@H](CNC[C@@H]2CCCS2)c2cnccn2)c1: 0.000
C=Cc1cccc([C@@H](CNC[C@H]2CCCS2)c2cnccn2)c1: 0.001